Conformers, computed (gas phase, atoms numbered as in the SMILES, hydrogens last, machine-learned potential, ±0.1 kcal/mol)

c1ccc(O[C@@H]2CC[C@H]3CCCC[C@@H]3S[C@@H]3CCC[C@H]23)cc1

conformer  shape                                                                             ΔE (kcal/mol)
1          C3-C4-O5-C6 0°; C4-O5-C6-C7 -74°; C8 on C9 equatorial; S15 on C14 equatorial      0.00
2          C3-C4-O5-C6 -4°; C4-O5-C6-C7 -72°; C8 on C9 equatorial; S15 on C14 equatorial     0.10
3          C3-C4-O5-C6 -10°; C4-O5-C6-C7 -70°; C8 on C9 equatorial; S15 on C14 equatorial    0.21
4          C3-C4-O5-C6 -174°; C4-O5-C6-C7 -160°; C8 on C9 equatorial; S15 on C14 equatorial  0.48
5          C3-C4-O5-C6 12°; C4-O5-C6-C7 -164°; C8 on C9 equatorial; S15 on C14 equatorial    0.72

c1ccc(O[C@@H]2CCC[C@@H](CCCc3nnn[nH]3)CNC2)cc1

conformer  shape                                                                                                  ΔE (kcal/mol)
1          C3-C4-O5-C6 10°; C4-O5-C6-C7 -160°; C9-C10-C11-C12 -168°; C10-C11-C12-C13 60°; C11-C12-C13-C14 -88°    0.00
2          C3-C4-O5-C6 5°; C4-O5-C6-C7 -157°; C9-C10-C11-C12 -67°; C10-C11-C12-C13 -175°; C11-C12-C13-C14 -67°    0.44
3          C3-C4-O5-C6 177°; C4-O5-C6-C7 -78°; C9-C10-C11-C12 -65°; C10-C11-C12-C13 -175°; C11-C12-C13-C14 -180°  0.62
4          C3-C4-O5-C6 4°; C4-O5-C6-C7 -157°; C9-C10-C11-C12 -67°; C10-C11-C12-C13 -176°; C11-C12-C13-C14 -178°   0.80
5          C3-C4-O5-C6 7°; C4-O5-C6-C7 -158°; C9-C10-C11-C12 -58°; C10-C11-C12-C13 -55°; C11-C12-C13-C14 -172°    0.90

c1ccc(O[C@@H]2CCC[C@H](CCCc3nnn[nH]3)CNC2)cc1

conformer  shape                                                                                                                                  ΔE (kcal/mol)
1          C3-C4-O5-C6 -179°; C4-O5-C6-C7 -155°; C9-C10-C11-C12 143°; C10-C11-C12-C13 63°; C11-C12-C13-C14 66°; hydrogen bond N18-H···N20 1.84 Å  0.00
2          C3-C4-O5-C6 173°; C4-O5-C6-C7 -71°; C9-C10-C11-C12 -42°; C10-C11-C12-C13 -64°; C11-C12-C13-C14 -58°                                    1.13
3          C3-C4-O5-C6 170°; C4-O5-C6-C7 -72°; C9-C10-C11-C12 175°; C10-C11-C12-C13 -51°; C11-C12-C13-C14 -52°                                    1.21
4          C3-C4-O5-C6 16°; C4-O5-C6-C7 -164°; C9-C10-C11-C12 174°; C10-C11-C12-C13 -51°; C11-C12-C13-C14 -53°                                    1.42
5          C3-C4-O5-C6 15°; C4-O5-C6-C7 -163°; C9-C10-C11-C12 163°; C10-C11-C12-C13 -83°; C11-C12-C13-C14 65°                                     1.42